Computed bond lengths and angles (gas phase, atoms numbered as in the SMILES, hydrogens last)

OCCCC[C@H]([SiH3])Cl

bond,length (Å)
O1-C2,1.423
C2-C3,1.512
C3-C4,1.522
C4-C5,1.525
C5-C6,1.523
C6-Si7,1.882
C6-Cl8,1.808
O1-H9,0.958
C2-H10,1.093
C2-H11,1.095
C3-H12,1.093
C3-H13,1.092
C4-H14,1.090
C4-H15,1.092
C5-H16,1.092
C5-H17,1.095
C6-H18,1.090
Si7-H19,1.479
Si7-H20,1.473
Si7-H21,1.474

angle,value (degrees)
O1-C2-C3,108.0
C2-C3-C4,112.5
C3-C4-C5,113.5
C4-C5-C6,115.2
C5-C6-Si7,113.6
C5-C6-Cl8,110.7
Si7-C6-Cl8,106.5

SCC[C@H](Cl)C1CCC1

bond,length (Å)
S1-C2,1.815
C2-C3,1.521
C3-C4,1.516
C4-Cl5,1.805
C4-C6,1.506
C6-C7,1.542
C7-C8,1.545
C8-C9,1.544
C9-C6,1.549
S1-H10,1.338
C2-H11,1.089
C2-H12,1.087
C3-H13,1.094
C3-H14,1.093
C4-H15,1.090
C6-H16,1.092
C7-H17,1.086
C7-H18,1.091
C8-H19,1.088
C8-H20,1.087
C9-H21,1.088
C9-H22,1.091

angle,value (degrees)
S1-C2-C3,114.1
C2-C3-C4,114.5
C3-C4-Cl5,109.6
C3-C4-C6,112.9
Cl5-C4-C6,108.8
C4-C6-C7,118.7
C4-C6-C9,117.1
C7-C6-C9,88.2
C6-C7-C8,88.3
C7-C8-C9,88.3
C8-C9-C6,88.0

[SiH3][C@H](Cl)CCC1CC1

bond,length (Å)
Si1-C2,1.881
C2-Cl3,1.808
C2-C4,1.522
C4-C5,1.527
C5-C6,1.505
C6-C7,1.506
C7-C8,1.504
C8-C6,1.501
Si1-H9,1.472
Si1-H10,1.474
Si1-H11,1.479
C2-H12,1.089
C4-H13,1.095
C4-H14,1.092
C5-H15,1.093
C5-H16,1.092
C6-H17,1.084
C7-H18,1.080
C7-H19,1.080
C8-H20,1.080
C8-H21,1.079

angle,value (degrees)
Si1-C2-Cl3,106.4
Si1-C2-C4,113.8
Cl3-C2-C4,110.4
C2-C4-C5,114.8
C4-C5-C6,113.5
C5-C6-C7,119.9
C5-C6-C8,119.2
C7-C6-C8,60.0
C6-C7-C8,59.8
C7-C8-C6,60.1

C#CCCCOC=O

bond,length (Å)
C1#C2,1.205
C2-C3,1.462
C3-C4,1.531
C4-C5,1.508
C5-O6,1.442
O6-C7,1.335
C7=O8,1.199
C1-H9,1.061
C3-H10,1.090
C3-H11,1.090
C4-H12,1.091
C4-H13,1.090
C5-H14,1.089
C5-H15,1.088
C7-H16,1.093

angle,value (degrees)
C1-C2-C3,178.2
C2-C3-C4,112.4
C3-C4-C5,113.1
C4-C5-O6,107.3
C5-O6-C7,114.8
O6-C7-O8,125.6

C=C(C)CCOC=O

bond,length (Å)
C1=C2,1.335
C2-C3,1.499
C2-C4,1.503
C4-C5,1.520
C5-O6,1.440
O6-C7,1.336
C7=O8,1.200
C1-H9,1.081
C1-H10,1.082
C3-H11,1.090
C3-H12,1.092
C3-H13,1.088
C4-H14,1.090
C4-H15,1.094
C5-H16,1.087
C5-H17,1.087
C7-H18,1.093

angle,value (degrees)
C1-C2-C3,122.4
C1-C2-C4,120.8
C3-C2-C4,116.8
C2-C4-C5,113.7
C4-C5-O6,109.8
C5-O6-C7,116.7
O6-C7-O8,126.5

CC(=O)OCCOC=O

bond,length (Å)
C1-C2,1.495
C2=O3,1.203
C2-O4,1.353
O4-C5,1.428
C5-C6,1.509
C6-O7,1.439
O7-C8,1.337
C8=O9,1.200
C1-H10,1.089
C1-H11,1.084
C1-H12,1.086
C5-H13,1.089
C5-H14,1.087
C6-H15,1.086
C6-H16,1.087
C8-H17,1.093

angle,value (degrees)
C1-C2-O3,126.0
C1-C2-O4,111.0
O3-C2-O4,123.0
C2-O4-C5,114.9
O4-C5-C6,111.1
C5-C6-O7,110.2
C6-O7-C8,116.4
O7-C8-O9,126.5